Computed proton affinity by substituent (gas phase, 298.15 K, machine-learned potential, ±0.5 kcal/mol)

substituent: molecule | product | proton affinity (kcal/mol)
mercapto: CSc1nc(S)co1 | CSc1[nH+]c(S)co1 | 216.3
carboxy: CSc1nc(C(=O)O)co1 | CSc1[nH+]c(C(=O)O)co1 | 214.7
amino: CSc1nc(N)co1 | CSc1[nH+]c(N)co1 | 219.2
tert-butyl: CSc1nc(C(C)(C)C)co1 | CSc1[nH+]c(C(C)(C)C)co1 | 222.8
benzyl: CSc1nc(Cc2ccccc2)co1 | CSc1[nH+]c(Cc2ccccc2)co1 | 224.6